Reaction thermochemistry (computed, isolated molecules, 298.15 K, from a machine-learned potential, ±3 kJ/mol)

reaction	type	heat of reaction (kJ/mol)	Gibbs energy of reaction (kJ/mol)
C=CCC(=O)OCC=O + ClCl (chlorine) ⇌ C=CCC(=O)OC(Cl)C=O + Cl (hydrogen chloride)	chlorination of a saturated carbon	-109	-108
C=CCC(=O)OCCN + O (water) ⇌ C=CCC(=O)O + NCCO (ethanolamine)	hydrolysis of the C(=O)-O bond	11	7
C=CCC(=O)OCCO ⇌ C=CCC(=O)OC=C + O (water)	loss of water	38	-12
C=CCC(=O)OCCl + Cl (hydrogen chloride) ⇌ CC(Cl)CC(=O)OCCl	addition of hydrogen chloride to the C=C bond	-75	-27
C=CCC(=O)OCN + Cl (hydrogen chloride) ⇌ CC(Cl)CC(=O)OCN	addition of hydrogen chloride to the C=C bond	-69	-24
C=CCC(=O)OCNC(C)=O + O (water) ⇌ C=CCC(=O)O + CC(=O)NCO	hydrolysis of the C(=O)-O bond	11	5
C=CCC(=O)OCO + ClCl (chlorine) ⇌ C=CCC(=O)OC(O)Cl + Cl (hydrogen chloride)	chlorination of a saturated carbon	-125	-122
C=CCC(=O)OCOC(C)=O + C=CC=C (1,3-butadiene) ⇌ CC(=O)OCOC(=O)CC1CC=CCC1	Diels-Alder reaction with 1,3-butadiene	-168	-104
C=CCC(=O)OCS(C)(=O)=O + C (methane) ⇌ C=C (ethylene) + CCC(=O)OCS(C)(=O)=O	exchange of groups with methane	17	12
C=CCCOC(=O)CC(C)=O + ClCl (chlorine) ⇌ C=CCCOC(=O)CC(=O)CCl + Cl (hydrogen chloride)	chlorination of a saturated carbon	-109	-104
C=CCCOC(=O)CC1CO1 + ClCl (chlorine) ⇌ C=CCCOC(=O)CC1(Cl)CO1 + Cl (hydrogen chloride)	chlorination of a saturated carbon	-128	-125
C=CCCOC(=O)Cc1ccccc1 + C (methane) ⇌ C=C (ethylene) + CCCOC(=O)Cc1ccccc1	exchange of groups with methane	23	17